# Bond lengths and angles (calculated, gas phase, atoms numbered as in the SMILES, hydrogens last)

## N#C[C@H]1CO[C@H](CN)C1

{"bond": "N1#C2", "length_angstrom": 1.157}
{"bond": "C2-C3", "length_angstrom": 1.458}
{"bond": "C3-C4", "length_angstrom": 1.529}
{"bond": "C4-O5", "length_angstrom": 1.412}
{"bond": "O5-C6", "length_angstrom": 1.435}
{"bond": "C6-C7", "length_angstrom": 1.514}
{"bond": "C7-N8", "length_angstrom": 1.459}
{"bond": "C6-C9", "length_angstrom": 1.539}
{"bond": "C9-C3", "length_angstrom": 1.534}

{"angle": "N1-C2-C3", "value_degrees": 178.7}
{"angle": "C2-C3-C4", "value_degrees": 113.3}
{"angle": "C2-C3-C9", "value_degrees": 114.1}
{"angle": "C4-C3-C9", "value_degrees": 101.2}
{"angle": "C3-C4-O5", "value_degrees": 103.6}
{"angle": "C4-O5-C6", "value_degrees": 108.6}
{"angle": "O5-C6-C7", "value_degrees": 107.4}
{"angle": "O5-C6-C9", "value_degrees": 106.5}
{"angle": "C7-C6-C9", "value_degrees": 114.0}
{"angle": "C6-C7-N8", "value_degrees": 109.7}
{"angle": "C6-C9-C3", "value_degrees": 103.2}

## N#C[C@H]1CO[C@@H](CN)C1

{"bond": "N1#C2", "length_angstrom": 1.156}
{"bond": "C2-C3", "length_angstrom": 1.458}
{"bond": "C3-C4", "length_angstrom": 1.529}
{"bond": "C4-O5", "length_angstrom": 1.417}
{"bond": "O5-C6", "length_angstrom": 1.439}
{"bond": "C6-C7", "length_angstrom": 1.517}
{"bond": "C7-N8", "length_angstrom": 1.458}
{"bond": "C6-C9", "length_angstrom": 1.528}
{"bond": "C9-C3", "length_angstrom": 1.531}

{"angle": "N1-C2-C3", "value_degrees": 179.2}
{"angle": "C2-C3-C4", "value_degrees": 113.3}
{"angle": "C2-C3-C9", "value_degrees": 114.2}
{"angle": "C4-C3-C9", "value_degrees": 100.6}
{"angle": "C3-C4-O5", "value_degrees": 104.3}
{"angle": "C4-O5-C6", "value_degrees": 109.8}
{"angle": "O5-C6-C7", "value_degrees": 109.2}
{"angle": "O5-C6-C9", "value_degrees": 106.3}
{"angle": "C7-C6-C9", "value_degrees": 114.0}
{"angle": "C6-C7-N8", "value_degrees": 109.7}
{"angle": "C6-C9-C3", "value_degrees": 102.3}

## N#C[C@H]1CO[C@H](CO)C1

{"bond": "N1#C2", "length_angstrom": 1.156}
{"bond": "C2-C3", "length_angstrom": 1.458}
{"bond": "C3-C4", "length_angstrom": 1.530}
{"bond": "C4-O5", "length_angstrom": 1.411}
{"bond": "O5-C6", "length_angstrom": 1.433}
{"bond": "C6-C7", "length_angstrom": 1.512}
{"bond": "C7-O8", "length_angstrom": 1.413}
{"bond": "C6-C9", "length_angstrom": 1.541}
{"bond": "C9-C3", "length_angstrom": 1.537}

{"angle": "N1-C2-C3", "value_degrees": 178.7}
{"angle": "C2-C3-C4", "value_degrees": 113.2}
{"angle": "C2-C3-C9", "value_degrees": 114.0}
{"angle": "C4-C3-C9", "value_degrees": 101.6}
{"angle": "C3-C4-O5", "value_degrees": 103.5}
{"angle": "C4-O5-C6", "value_degrees": 107.9}
{"angle": "O5-C6-C7", "value_degrees": 106.7}
{"angle": "O5-C6-C9", "value_degrees": 106.5}
{"angle": "C7-C6-C9", "value_degrees": 114.0}
{"angle": "C6-C7-O8", "value_degrees": 111.2}
{"angle": "C6-C9-C3", "value_degrees": 103.5}